# Conformers (computed, gas phase, atoms numbered as in the SMILES, hydrogens last, ±0.004 eV)

## N#Cc1ccc(C[SiH2]S)cc1

{"conformer": "1", "shape": "C5-C6-C7-Si8 -92°; C6-C7-Si8-S9 62°; C7-Si8-S9-H18 -64°", "energy_above_the_lowest_ev": 0.000}
{"conformer": "2", "shape": "C5-C6-C7-Si8 -88°; C6-C7-Si8-S9 -179°; C7-Si8-S9-H18 -66°", "energy_above_the_lowest_ev": 0.038}
{"conformer": "3", "shape": "C5-C6-C7-Si8 -88°; C6-C7-Si8-S9 64°; C7-Si8-S9-H18 72°", "energy_above_the_lowest_ev": 0.038}
{"conformer": "4", "shape": "C5-C6-C7-Si8 -89°; C6-C7-Si8-S9 -180°; C7-Si8-S9-H18 180°", "energy_above_the_lowest_ev": 0.056}

## N#Cc1ccc(C[SiH2]c2ccc(C#N)cc2)cc1

{"conformer": "1", "shape": "C5-C6-C7-Si8 -94°; C6-C7-Si8-C9 55°; C7-Si8-C9-C10 -79°", "energy_above_the_lowest_ev": 0.000}
{"conformer": "2", "shape": "C5-C6-C7-Si8 -94°; C6-C7-Si8-C9 54°; C7-Si8-C9-C10 -78°", "energy_above_the_lowest_ev": 0.000}
{"conformer": "3", "shape": "C5-C6-C7-Si8 -82°; C6-C7-Si8-C9 -57°; C7-Si8-C9-C10 -97°", "energy_above_the_lowest_ev": 0.000}
{"conformer": "4", "shape": "C5-C6-C7-Si8 -89°; C6-C7-Si8-C9 180°; C7-Si8-C9-C10 -88°", "energy_above_the_lowest_ev": 0.058}

## N#Cc1ccc(C[SiH2]c2ccc(Cl)cc2)cc1

{"conformer": "1", "shape": "C5-C6-C7-Si8 -82°; C6-C7-Si8-C9 -54°; C7-Si8-C9-C10 -99°", "energy_above_the_lowest_ev": 0.000}
{"conformer": "2", "shape": "C5-C6-C7-Si8 86°; C6-C7-Si8-C9 57°; C7-Si8-C9-C10 95°", "energy_above_the_lowest_ev": 0.000}
{"conformer": "3", "shape": "C5-C6-C7-Si8 89°; C6-C7-Si8-C9 56°; C7-Si8-C9-C10 88°", "energy_above_the_lowest_ev": 0.002}
{"conformer": "4", "shape": "C5-C6-C7-Si8 -89°; C6-C7-Si8-C9 180°; C7-Si8-C9-C10 -89°", "energy_above_the_lowest_ev": 0.058}

## N#Cc1ccc(C[SiH2]c2cccs2)cc1

{"conformer": "1", "shape": "C5-C6-C7-Si8 91°; C6-C7-Si8-C9 56°; C7-Si8-C9-C10 -100°", "energy_above_the_lowest_ev": 0.000}
{"conformer": "2", "shape": "C5-C6-C7-Si8 -84°; C6-C7-Si8-C9 58°; C7-Si8-C9-C10 -96°", "energy_above_the_lowest_ev": 0.001}
{"conformer": "3", "shape": "C5-C6-C7-Si8 -85°; C6-C7-Si8-C9 59°; C7-Si8-C9-C10 -103°", "energy_above_the_lowest_ev": 0.001}
{"conformer": "4", "shape": "C5-C6-C7-Si8 83°; C6-C7-Si8-C9 55°; C7-Si8-C9-C10 -81°", "energy_above_the_lowest_ev": 0.006}
{"conformer": "5", "shape": "C5-C6-C7-Si8 -84°; C6-C7-Si8-C9 -51°; C7-Si8-C9-C10 -86°", "energy_above_the_lowest_ev": 0.008}

## N#Cc1ccc([SiH2]CCO)cc1

{"conformer": "1", "shape": "C5-C6-Si7-C8 -86°; C6-Si7-C8-C9 -44°; Si7-C8-C9-O10 -52°; C8-C9-O10-H21 -179°", "energy_above_the_lowest_ev": 0.000}
{"conformer": "2", "shape": "C5-C6-Si7-C8 -67°; C6-Si7-C8-C9 95°; Si7-C8-C9-O10 -54°; C8-C9-O10-H21 179°", "energy_above_the_lowest_ev": 0.016}
{"conformer": "3", "shape": "C5-C6-Si7-C8 -65°; C6-Si7-C8-C9 -60°; Si7-C8-C9-O10 -180°; C8-C9-O10-H21 -179°", "energy_above_the_lowest_ev": 0.047}
{"conformer": "4", "shape": "C5-C6-Si7-C8 -68°; C6-Si7-C8-C9 -60°; Si7-C8-C9-O10 177°; C8-C9-O10-H21 61°", "energy_above_the_lowest_ev": 0.055}
{"conformer": "5", "shape": "C5-C6-Si7-C8 -87°; C6-Si7-C8-C9 -180°; Si7-C8-C9-O10 -180°; C8-C9-O10-H21 -180°", "energy_above_the_lowest_ev": 0.064}

## N#Cc1ccc([SiH2]CCc2ccccc2)cc1

{"conformer": "1", "shape": "C5-C6-Si7-C8 -64°; C6-Si7-C8-C9 -80°; Si7-C8-C9-C10 53°; C8-C9-C10-C11 -116°", "energy_above_the_lowest_ev": 0.000}
{"conformer": "2", "shape": "C5-C6-Si7-C8 132°; C6-Si7-C8-C9 -63°; Si7-C8-C9-C10 69°; C8-C9-C10-C11 -105°", "energy_above_the_lowest_ev": 0.008}
{"conformer": "3", "shape": "C5-C6-Si7-C8 -60°; C6-Si7-C8-C9 -50°; Si7-C8-C9-C10 -56°; C8-C9-C10-C11 -67°", "energy_above_the_lowest_ev": 0.046}
{"conformer": "4", "shape": "C5-C6-Si7-C8 114°; C6-Si7-C8-C9 -52°; Si7-C8-C9-C10 -57°; C8-C9-C10-C11 -63°", "energy_above_the_lowest_ev": 0.048}